# Reaction enthalpies from bond strengths (computed, gas phase, 298.15 K, bond dissociation enthalpies in kcal/mol, from a machine-learned potential, ±0.6 kcal/mol)

NC(=O)C1CCN(C2CC2)C(=O)C1 + chlorine, ClCl → chlorocyclopropane, ClC1CC1 + NC(=O)C1CCN(Cl)C(=O)C1: ΔH 4.3 kcal/mol
  broken: C-N in NC(=O)C1CCN(C2CC2)C(=O)C1 100.9, Cl-Cl in chlorine, ClCl 57.8
  formed: C-Cl in chlorocyclopropane, ClC1CC1 91.7, N-Cl in NC(=O)C1CCN(Cl)C(=O)C1 62.7